Reaction enthalpies from bond strengths, calculated (isolated molecules, 298.15 K, bond dissociation enthalpies in kJ/mol, ±2 kJ/mol)

CN(C)CC=CBr + S -> SC=CBr + CN(C)C
Broken: C-C in CN(C)CC=CBr 385.6, S-H in S 380.5
Formed: C-S in SC=CBr 363.5, C-H in CN(C)C 386.8
ΔH = 766.1 - 750.3 = 15.8 kJ/mol

COP(OC)OCC1CO1 + CCl -> C + COP(OC)OCC1OC1Cl
Broken: H-C in COP(OC)OCC1CO1 434.4, C-Cl in CCl 349.7
Formed: H-C in C 438.0, C-Cl in COP(OC)OCC1OC1Cl 369.3
ΔH = 784.1 - 807.3 = -23.2 kJ/mol